## Computed enthalpies of homolysis (gas phase, 298.15 K, from a machine-learned potential, ±0.5 kcal/mol)

### CC(=O)OCC=CCC(=O)O

bond: radicals formed | enthalpy of homolysis (kcal/mol)
- C-O: CC([O])=O + [CH2]C=CCC(=O)O | 73.9
- C-C: [CH2]C=CCOC(C)=O + O=[C]O | 77.7
- C-H: CC(=O)OCC=C[CH]C(=O)O + hydrogen atom, [H] | 81.9
- C-H: CC(=O)O[CH]C=CCC(=O)O + hydrogen atom, [H] | 84.7
- C-C: methyl radical, [CH3] + O=[C]OCC=CCC(=O)O | 94.2
- C-C: [CH]=CCOC(C)=O + [CH2]C(=O)O | 97.3
- C-H: [CH2]C(=O)OCC=CCC(=O)O + hydrogen atom, [H] | 98.6
- C-O: acetyl radical, C[C]=O + [O]CC=CCC(=O)O | 100.2
- C-C: [CH2]OC(C)=O + [CH]=CCC(=O)O | 100.4
- C-H: CC(=O)OCC=[C]CC(=O)O + hydrogen atom, [H] | 108.9
- C-O: CC(=O)OCC=CC[C]=O + hydroxyl radical, [OH] | 109.3
- O-H: CC(=O)OCC=CCC([O])=O + hydrogen atom, [H] | 109.4
- C-H: CC(=O)OC[C]=CCC(=O)O + hydrogen atom, [H] | 109.7

### CC(=O)OCC=CCC(C)(C)C

- C-C: [CH2]C=CCOC(C)=O + tert-butyl radical, C[C](C)C | 73.0
- C-O: CC([O])=O + [CH2]C=CCC(C)(C)C | 74.2
- C-H: CC(=O)O[CH]C=CCC(C)(C)C + hydrogen atom, [H] | 84.8
- C-H: CC(=O)OCC=C[CH]C(C)(C)C + hydrogen atom, [H] | 86.5
- C-C: C[C](C)CC=CCOC(C)=O + methyl radical, [CH3] | 87.8
- C-C: methyl radical, [CH3] + CC(C)(C)CC=CCO[C]=O | 93.5
- C-H: [CH2]C(=O)OCC=CCC(C)(C)C + hydrogen atom, [H] | 98.5
- C-O: acetyl radical, C[C]=O + CC(C)(C)CC=CC[O] | 100.6
- C-C: [CH2]OC(C)=O + [CH]=CCC(C)(C)C | 101.0
- C-H: [CH2]C(C)(C)CC=CCOC(C)=O + hydrogen atom, [H] | 102.5
- C-C: [CH]=CCOC(C)=O + [CH2]C(C)(C)C | 102.6
- C-H: CC(=O)OCC=[C]CC(C)(C)C + hydrogen atom, [H] | 108.2
- C-H: CC(=O)OC[C]=CCC(C)(C)C + hydrogen atom, [H] | 110.1